## Computed geometry and vibrations (gas phase, Å, at the energy minimum)

### O=C(O)CCCc1ccccc1, C10H12O2

24
O=C(O)CCCc1ccccc1 C10H12O2
H -1.1648 -2.2416 -1.0894
H -3.2166 -1.2429 -2.0192
C 2.5370 1.1122 0.5813
H 0.3189 -2.2984 1.0607
C 1.6257 -1.1201 -0.1655
O 2.6652 2.4155 0.2529
H 1.0646 0.8438 -0.9076
H 0.7483 -0.7502 1.7652
C -3.1461 0.4867 -0.7481
C 0.4701 -1.2418 0.8336
C -2.4500 1.1330 0.2658
C -1.2908 0.5656 0.7876
H 2.5141 -1.5887 0.2580
C 1.9486 0.3151 -0.5481
H 1.3707 -1.6663 -1.0752
C -0.8097 -0.6512 0.3075
H 2.6739 0.3481 -1.3634
O 2.8796 0.6837 1.6528
H 3.0674 2.8474 1.0169
C -2.6780 -0.7306 -1.2342
H -0.7531 1.0712 1.5800
H -2.8082 2.0766 0.6530
C -1.5210 -1.2921 -0.7089
H -4.0459 0.9248 -1.1557

Vibrational wavenumbers, cm⁻¹: 23, 32, 42, 100, 142, 230, 278, 359, 370, 411, 482, 495, 524, 567, 629, 630, 658, 712, 755, 766, 819, 860, 867, 906, 933, 988, 1004, 1006, 1020, 1028, 1051, 1095, 1110, 1150, 1173, 1199, 1200, 1209, 1235, 1303, 1320, 1332, 1356, 1375, 1393, 1432, 1466, 1485, 1487, 1504, 1533, 1632, 1654, 1814, 3046, 3050, 3056, 3092, 3101, 3109, 3165, 3168, 3185, 3194, 3207, 3771
Zero-point energy: 5.473 eV
Entropy at 298.15 K (vibrations below 60 cm^-1 counted as 60): 437.8 J/(mol K)
Rotational constants (GHz): 1.789, 0.536, 0.475

### O=C(O)CCCc1ccco1, C8H10O3

21
O=C(O)CCCc1ccco1 C8H10O3
C 1.8964 -1.3882 -0.0587
H -1.9073 0.5554 -1.6441
H 0.1979 1.8375 -1.1301
O -0.0578 -1.9798 0.8323
C 2.1411 -2.0046 1.2126
C -0.3433 -0.8863 -1.3098
H -1.2203 4.3036 0.8140
C -1.3233 2.5716 0.1284
H -1.8921 -0.1095 -0.0276
O -2.5255 2.5715 0.1642
H 0.2849 -0.5447 -2.1339
C 0.9256 -2.3411 1.7023
C 0.5517 -1.4001 -0.2421
H 3.0892 -2.1722 1.6912
O -0.5884 3.6329 0.5268
H 0.6000 -2.8210 2.6060
C -1.2499 0.2498 -0.8307
C -0.4515 1.4450 -0.3442
H 0.2111 1.1706 0.4792
H 2.6221 -0.9891 -0.7453
H -0.9607 -1.7014 -1.6905

Vibrational wavenumbers, cm⁻¹: 23, 35, 52, 86, 166, 175, 248, 345, 449, 456, 524, 611, 635, 642, 652, 688, 746, 797, 821, 859, 876, 900, 926, 937, 1001, 1025, 1057, 1099, 1111, 1153, 1171, 1185, 1237, 1245, 1278, 1307, 1322, 1366, 1377, 1424, 1438, 1468, 1482, 1502, 1554, 1645, 1819, 3045, 3046, 3066, 3084, 3093, 3118, 3256, 3267, 3293, 3774
Zero-point energy: 4.647 eV
Entropy at 298.15 K (vibrations below 60 cm^-1 counted as 60): 430.3 J/(mol K)
Rotational constants (GHz): 2.264, 0.528, 0.499

### O=C(O)CCCc1ccncc1, C9H11NO2

23
O=C(O)CCCc1ccncc1 C9H11NO2
H 1.0399 -1.9712 1.7230
C 1.1745 0.6803 2.3189
C -0.8833 -0.1302 -3.0568
C -0.6037 -1.2188 0.5626
H -1.8734 2.6527 -1.7290
O 1.6937 1.9227 2.3987
O 0.4757 0.2175 3.1830
H 1.3974 2.2873 3.2422
H -0.3163 -1.9468 -2.0701
C -0.6594 -0.9283 -1.9435
C -0.8846 -0.4085 -0.6701
H -1.0924 -0.7663 1.4243
N -1.3089 1.1352 -2.9925
H 2.6773 -0.1443 1.1140
H 1.3767 -1.8530 0.0012
C -1.5266 1.6282 -1.7719
H 1.4222 0.6716 0.2218
C 0.8986 -1.3467 0.8413
H -0.7150 -0.5231 -4.0513
H -1.5343 1.3674 0.3595
C -1.3333 0.9064 -0.5988
H -1.0204 -2.2194 0.4399
C 1.5957 -0.0125 1.0536

Vibrational wavenumbers, cm⁻¹: 23, 31, 42, 101, 143, 230, 278, 357, 369, 386, 481, 503, 524, 576, 631, 659, 678, 753, 772, 802, 844, 869, 888, 915, 980, 1004, 1006, 1012, 1031, 1091, 1099, 1111, 1148, 1195, 1209, 1238, 1248, 1272, 1304, 1322, 1360, 1376, 1394, 1433, 1446, 1467, 1485, 1505, 1532, 1610, 1649, 1814, 3049, 3055, 3059, 3095, 3105, 3114, 3168, 3169, 3185, 3188, 3771
Zero-point energy: 5.155 eV
Entropy at 298.15 K (vibrations below 60 cm^-1 counted as 60): 436.4 J/(mol K)
Rotational constants (GHz): 1.829, 0.534, 0.472

### O=C(O)CCF, C3H5FO2

11
O=C(O)CCF C3H5FO2
O 0.3451 0.7604 -1.6407
F -1.1919 0.6033 2.2010
C -0.7420 0.8310 0.9092
H 0.8347 -0.6230 1.0889
C 0.5004 -0.2233 -0.9649
H 1.4539 -1.1126 -2.2985
O 1.1650 -1.3106 -1.3987
C -0.0082 -0.4011 0.4350
H -0.6630 -1.2719 0.4599
H -0.0899 1.7010 0.9260
H -1.6041 1.0468 0.2827

Vibrational wavenumbers, cm⁻¹: 60, 105, 180, 368, 457, 528, 640, 657, 808, 909, 1060, 1101, 1102, 1173, 1236, 1299, 1317, 1397, 1454, 1477, 1529, 1814, 3071, 3085, 3113, 3145, 3771
Zero-point energy: 2.285 eV
Entropy at 298.15 K (vibrations below 60 cm^-1 counted as 60): 336.5 J/(mol K)
Rotational constants (GHz): 9.628, 1.834, 1.570